Effects of one substituent (computed, gas phase, 298.15 K, ±0.5 kcal/mol)

Bond dissociation enthalpy:

{"substituent": "nitro", "molecule": "NC(C(=O)NC[N+](=O)[O-])[N+](=O)[O-]", "product": "NC([C]=O)[N+](=O)[O-] + [NH]C[N+](=O)[O-]", "bond_dissociation_enthalpy_kcal_per_mol": 99.0}
{"substituent": "fluoro", "molecule": "NC(C(=O)NCF)[N+](=O)[O-]", "product": "NC([C]=O)[N+](=O)[O-] + [NH]CF", "bond_dissociation_enthalpy_kcal_per_mol": 99.8}
{"substituent": "chloro", "molecule": "NC(C(=O)NCCl)[N+](=O)[O-]", "product": "NC([C]=O)[N+](=O)[O-] + [NH]CCl", "bond_dissociation_enthalpy_kcal_per_mol": 100.1}
{"substituent": "mercapto", "molecule": "NC(C(=O)NCS)[N+](=O)[O-]", "product": "NC([C]=O)[N+](=O)[O-] + [NH]CS", "bond_dissociation_enthalpy_kcal_per_mol": 100.5}
{"substituent": "carbamoyl", "molecule": "NC(=O)CNC(=O)C(N)[N+](=O)[O-]", "product": "[NH]CC(N)=O + NC([C]=O)[N+](=O)[O-]", "bond_dissociation_enthalpy_kcal_per_mol": 100.5}
{"substituent": "cyano", "molecule": "N#CCNC(=O)C(N)[N+](=O)[O-]", "product": "N#CC[NH] + NC([C]=O)[N+](=O)[O-]", "bond_dissociation_enthalpy_kcal_per_mol": 100.7}
{"substituent": "carboxy", "molecule": "NC(C(=O)NCC(=O)O)[N+](=O)[O-]", "product": "NC([C]=O)[N+](=O)[O-] + [NH]CC(=O)O", "bond_dissociation_enthalpy_kcal_per_mol": 100.7}
{"substituent": "H", "molecule": "CNC(=O)C(N)[N+](=O)[O-]", "product": "C[NH] + NC([C]=O)[N+](=O)[O-]", "bond_dissociation_enthalpy_kcal_per_mol": 100.9}
{"substituent": "bromo", "molecule": "NC(C(=O)NCBr)[N+](=O)[O-]", "product": "NC([C]=O)[N+](=O)[O-] + [NH]CBr", "bond_dissociation_enthalpy_kcal_per_mol": 100.9}
{"substituent": "methoxycarbonyl", "molecule": "COC(=O)CNC(=O)C(N)[N+](=O)[O-]", "product": "COC(=O)C[NH] + NC([C]=O)[N+](=O)[O-]", "bond_dissociation_enthalpy_kcal_per_mol": 101.0}
{"substituent": "methylthio", "molecule": "CSCNC(=O)C(N)[N+](=O)[O-]", "product": "CSC[NH] + NC([C]=O)[N+](=O)[O-]", "bond_dissociation_enthalpy_kcal_per_mol": 101.3}
{"substituent": "formyl", "molecule": "NC(C(=O)NCC=O)[N+](=O)[O-]", "product": "NC([C]=O)[N+](=O)[O-] + [NH]CC=O", "bond_dissociation_enthalpy_kcal_per_mol": 101.3}
{"substituent": "methoxy", "molecule": "COCNC(=O)C(N)[N+](=O)[O-]", "product": "COC[NH] + NC([C]=O)[N+](=O)[O-]", "bond_dissociation_enthalpy_kcal_per_mol": 101.4}
{"substituent": "acetyl", "molecule": "CC(=O)CNC(=O)C(N)[N+](=O)[O-]", "product": "CC(=O)C[NH] + NC([C]=O)[N+](=O)[O-]", "bond_dissociation_enthalpy_kcal_per_mol": 101.7}
{"substituent": "ethynyl", "molecule": "C#CCNC(=O)C(N)[N+](=O)[O-]", "product": "C#CC[NH] + NC([C]=O)[N+](=O)[O-]", "bond_dissociation_enthalpy_kcal_per_mol": 101.7}
{"substituent": "trifluoromethyl", "molecule": "NC(C(=O)NCC(F)(F)F)[N+](=O)[O-]", "product": "NC([C]=O)[N+](=O)[O-] + [NH]CC(F)(F)F", "bond_dissociation_enthalpy_kcal_per_mol": 101.8}
{"substituent": "dimethylamino", "molecule": "CN(C)CNC(=O)C(N)[N+](=O)[O-]", "product": "CN(C)C[NH] + NC([C]=O)[N+](=O)[O-]", "bond_dissociation_enthalpy_kcal_per_mol": 101.8}
{"substituent": "aminomethyl", "molecule": "NCCNC(=O)C(N)[N+](=O)[O-]", "product": "[NH]CCN + NC([C]=O)[N+](=O)[O-]", "bond_dissociation_enthalpy_kcal_per_mol": 101.9}
{"substituent": "ethyl", "molecule": "CCCNC(=O)C(N)[N+](=O)[O-]", "product": "CCC[NH] + NC([C]=O)[N+](=O)[O-]", "bond_dissociation_enthalpy_kcal_per_mol": 102.1}
{"substituent": "methyl", "molecule": "CCNC(=O)C(N)[N+](=O)[O-]", "product": "CC[NH] + NC([C]=O)[N+](=O)[O-]", "bond_dissociation_enthalpy_kcal_per_mol": 102.2}
{"substituent": "amino", "molecule": "NCNC(=O)C(N)[N+](=O)[O-]", "product": "[NH]CN + NC([C]=O)[N+](=O)[O-]", "bond_dissociation_enthalpy_kcal_per_mol": 102.3}
{"substituent": "methylsulfonyl", "molecule": "CS(=O)(=O)CNC(=O)C(N)[N+](=O)[O-]", "product": "CS(=O)(=O)C[NH] + NC([C]=O)[N+](=O)[O-]", "bond_dissociation_enthalpy_kcal_per_mol": 102.3}
{"substituent": "propargyl", "molecule": "C#CCCNC(=O)C(N)[N+](=O)[O-]", "product": "C#CCC[NH] + NC([C]=O)[N+](=O)[O-]", "bond_dissociation_enthalpy_kcal_per_mol": 102.4}
{"substituent": "hydroxy", "molecule": "NC(C(=O)NCO)[N+](=O)[O-]", "product": "NC([C]=O)[N+](=O)[O-] + [NH]CO", "bond_dissociation_enthalpy_kcal_per_mol": 102.4}
{"substituent": "vinyl", "molecule": "C=CCNC(=O)C(N)[N+](=O)[O-]", "product": "C=CC[NH] + NC([C]=O)[N+](=O)[O-]", "bond_dissociation_enthalpy_kcal_per_mol": 102.5}
{"substituent": "hydroxymethyl", "molecule": "NC(C(=O)NCCO)[N+](=O)[O-]", "product": "NC([C]=O)[N+](=O)[O-] + [NH]CCO", "bond_dissociation_enthalpy_kcal_per_mol": 102.6}
{"substituent": "cyclopropyl", "molecule": "NC(C(=O)NCC1CC1)[N+](=O)[O-]", "product": "NC([C]=O)[N+](=O)[O-] + [NH]CC1CC1", "bond_dissociation_enthalpy_kcal_per_mol": 102.7}
{"substituent": "phenyl", "molecule": "NC(C(=O)NCc1ccccc1)[N+](=O)[O-]", "product": "NC([C]=O)[N+](=O)[O-] + [NH]Cc1ccccc1", "bond_dissociation_enthalpy_kcal_per_mol": 102.9}
{"substituent": "isopropyl", "molecule": "CC(C)CNC(=O)C(N)[N+](=O)[O-]", "product": "CC(C)C[NH] + NC([C]=O)[N+](=O)[O-]", "bond_dissociation_enthalpy_kcal_per_mol": 103.3}
{"substituent": "tert-butyl", "molecule": "CC(C)(C)CNC(=O)C(N)[N+](=O)[O-]", "product": "CC(C)(C)C[NH] + NC([C]=O)[N+](=O)[O-]", "bond_dissociation_enthalpy_kcal_per_mol": 103.3}
{"substituent": "acetamido", "molecule": "CC(=O)NCNC(=O)C(N)[N+](=O)[O-]", "product": "CC(=O)NC[NH] + NC([C]=O)[N+](=O)[O-]", "bond_dissociation_enthalpy_kcal_per_mol": 103.4}
{"substituent": "acetoxy", "molecule": "CC(=O)OCNC(=O)C(N)[N+](=O)[O-]", "product": "CC(=O)OC[NH] + NC([C]=O)[N+](=O)[O-]", "bond_dissociation_enthalpy_kcal_per_mol": 103.7}
{"substituent": "benzyl", "molecule": "NC(C(=O)NCCc1ccccc1)[N+](=O)[O-]", "product": "NC([C]=O)[N+](=O)[O-] + [NH]CCc1ccccc1", "bond_dissociation_enthalpy_kcal_per_mol": 103.9}

Deprotonation enthalpy:

{"substituent": "nitro", "molecule": "N#CCNC(=O)NC[N+](=O)[O-]", "product": "N#CCNC(=O)N[CH-][N+](=O)[O-]", "deprotonation_enthalpy_kcal_per_mol": 335.2}
{"substituent": "acetyl", "molecule": "CC(=O)CNC(=O)NCC#N", "product": "CC(=O)[CH-]NC(=O)NCC#N", "deprotonation_enthalpy_kcal_per_mol": 340.6}
{"substituent": "carboxy", "molecule": "N#CCNC(=O)NCC(=O)O", "product": "N#CCNC(=O)N[CH-]C(=O)O", "deprotonation_enthalpy_kcal_per_mol": 344.8}
{"substituent": "methylsulfonyl", "molecule": "CS(=O)(=O)CNC(=O)NCC#N", "product": "CS(=O)(=O)[CH-]NC(=O)NCC#N", "deprotonation_enthalpy_kcal_per_mol": 346.4}
{"substituent": "formyl", "molecule": "N#CCNC(=O)NCC=O", "product": "N#CCNC(=O)N[CH-]C=O", "deprotonation_enthalpy_kcal_per_mol": 346.7}
{"substituent": "cyano", "molecule": "N#CCNC(=O)NCC#N", "product": "N#C[CH-]NC(=O)NCC#N", "deprotonation_enthalpy_kcal_per_mol": 346.8}
{"substituent": "methoxycarbonyl", "molecule": "COC(=O)CNC(=O)NCC#N", "product": "COC(=O)[CH-]NC(=O)NCC#N", "deprotonation_enthalpy_kcal_per_mol": 348.1}
{"substituent": "carbamoyl", "molecule": "N#CCNC(=O)NCC(N)=O", "product": "N#CCNC(=O)N[CH-]C(N)=O", "deprotonation_enthalpy_kcal_per_mol": 350.7}

Hydrogenation of the C=N bond with [H][H]:

{"substituent": "bromo", "molecule": "N=C(Br)Cc1ccccc1", "product": "NC(Br)Cc1ccccc1", "reaction_enthalpy_kcal_per_mol": -23.9}
{"substituent": "H", "molecule": "N=CCc1ccccc1", "product": "NCCc1ccccc1", "reaction_enthalpy_kcal_per_mol": -23.1}
{"substituent": "allyl", "molecule": "C=CCC(=N)Cc1ccccc1", "product": "C=CCC(N)Cc1ccccc1", "reaction_enthalpy_kcal_per_mol": -21.7}
{"substituent": "ethynyl", "molecule": "C#CC(=N)Cc1ccccc1", "product": "C#CC(N)Cc1ccccc1", "reaction_enthalpy_kcal_per_mol": -21.3}
{"substituent": "formyl", "molecule": "N=C(C=O)Cc1ccccc1", "product": "NC(C=O)Cc1ccccc1", "reaction_enthalpy_kcal_per_mol": -20.8}
{"substituent": "4-fluorophenyl", "molecule": "N=C(Cc1ccccc1)c1ccc(F)cc1", "product": "NC(Cc1ccccc1)c1ccc(F)cc1", "reaction_enthalpy_kcal_per_mol": -19.9}
{"substituent": "phenoxy", "molecule": "N=C(Cc1ccccc1)Oc1ccccc1", "product": "NC(Cc1ccccc1)Oc1ccccc1", "reaction_enthalpy_kcal_per_mol": -18.5}
{"substituent": "methoxy", "molecule": "COC(=N)Cc1ccccc1", "product": "COC(N)Cc1ccccc1", "reaction_enthalpy_kcal_per_mol": -12.7}
{"substituent": "amino", "molecule": "N=C(N)Cc1ccccc1", "product": "NC(N)Cc1ccccc1", "reaction_enthalpy_kcal_per_mol": -12.7}